Computed forces (±0.009 eV/Å), one bond to hydrogen stretched or pressed. Atoms in the order of the SMILES, hydrogens last

molecule,bond,relaxed length (Å),length (Å),"force on H, away from its neighbour (eV/Å)",energy above the relaxed shape (eV)
C[Si](C)(C)CC(O)(O)C1CC1,C3–H15,1.091,1.201,-2.616,0.158
ClCc1cc(-c2cccs2)on1,C8–H17,1.077,1.294,-4.275,0.563
CS(=O)(=O)C/N=C\N,C5–H13,1.097,1.009,3.576,0.144
C=CO[C@H](/C=C/c1ccc([N+](=O)[O-])cc1)CCO,C17–H31,1.097,1.426,-4.091,0.926
O=Cc1cccc([N+](=O)[O-])c1,C11–H16,1.080,0.994,3.959,0.158
C=CC[C@H]1N[C@@H]1[S@@](C)=O,C8–H18,1.088,1.197,-2.690,0.163
O=C(O)C[C@H](O)/C=C\CO,C5–H14,1.086,1.412,-4.577,1.006
CP(C)CO[SiH2]Cl,C1–H9,1.090,0.959,6.378,0.366